Bond dissociation enthalpy by substituent, computed (isolated molecules, 298.15 K, from a machine-learned potential, ±0.6 kcal/mol)

substituent: molecule; product; bond dissociation enthalpy (kcal/mol)
- dimethylamino: CN(C)c1ccc([Si](C)(C)C)cc1; CN(C)c1c[c]c([Si](C)(C)C)cc1 + [H]; 110.3
- isopropenyl: C=C(C)c1ccc([Si](C)(C)C)cc1; C=C(C)c1c[c]c([Si](C)(C)C)cc1 + [H]; 110.8
- fluoro: C[Si](C)(C)c1ccc(F)cc1; C[Si](C)(C)c1[c]cc(F)cc1 + [H]; 111.2
- cyclopropyl: C[Si](C)(C)c1ccc(C2CC2)cc1; C[Si](C)(C)c1[c]cc(C2CC2)cc1 + [H]; 110.8
- H: trimethylsilylbenzene, C[Si](C)(C)c1ccccc1; C[Si](C)(C)c1[c]cccc1 + [H]; 110.6
- hydroxy: C[Si](C)(C)c1ccc(O)cc1; C[Si](C)(C)c1[c]cc(O)cc1 + [H]; 110.7
- propynyl: CC#Cc1ccc([Si](C)(C)C)cc1; CC#Cc1c[c]c([Si](C)(C)C)cc1 + [H]; 110.7
- carboxymethyl: C[Si](C)(C)c1ccc(CC(=O)O)cc1; C[Si](C)(C)c1[c]cc(CC(=O)O)cc1 + [H]; 110.8